## Reaction thermochemistry (calculated, isolated molecules, 298.15 K, ±0.7 kcal/mol)

reaction	ΔH (kcal/mol)	ΔG (kcal/mol)
OCC(CO)CCCl + Cl (hydrogen chloride) -> CCC(CO)CO + ClCl (chlorine)	28.7	28.3
CCC (propane) + Cc1nc(F)c[nH]1 -> CC(C)c1nc(F)c[nH]1 + C (methane)	-4.2	-1.9
C=Cc1c[nH]c(C#N)n1 -> C#Cc1c[nH]c(C#N)n1 + [H][H] (hydrogen)	44.1	35.2
CC(=O)NC(CN)CCCl + 2 O (water) -> CC(=O)NC(CCCl)C[N+](=O)[O-] + 3 [H][H] (hydrogen)	103.6	100.2
Nc1[nH]nc(-c2ccc([N+](=O)[O-])cc2)c1Cl + Cl (hydrogen chloride) -> Nc1cc(-c2ccc([N+](=O)[O-])cc2)n[nH]1 + ClCl (chlorine)	26.1	25.3
CC(=O)NC=CCC#N + O (water) -> CC(=O)NCC(O)CC#N	-12.5	-0.3
N (ammonia) + O=C(O)c1cc2ccccc2o1 -> NC(=O)c1cc2ccccc2o1 + O (water)	-4.0	-4.4
CC1(C(=O)C2CC2)CC=CCC1 -> C=C(C)C(=O)C1CC1 + C=CC=C (1,3-butadiene)	37.3	21.9
CC(C)CNC(=O)CN + CCC (propane) -> CCC(N)C(=O)NCC(C)C + C (methane)	-5.8	-3.5
Nc1ccc(C(=O)C(Cl)c2cccs2)cc1 + Cl (hydrogen chloride) -> Nc1ccc(C(=O)Cc2cccs2)cc1 + ClCl (chlorine)	25.7	25.0
FC1CC(C2CC2)CCC1Cl + Cl (hydrogen chloride) -> FC1CCCC(C2CC2)C1 + ClCl (chlorine)	30.6	30.0
CC(=O)C(=NO)C(=O)O + O (water) -> CC(=O)C(=O)C(=O)O + NO (hydroxylamine)	16.8	15.1